Calculated bond strengths (isolated molecules, 298.15 K, from a machine-learned potential, ±0.6 kcal/mol):

CCOC(=O)c1cccc(C(F)(F)F)c1

bond	radicals formed	bond dissociation enthalpy (kcal/mol)
C-C	methyl radical, [CH3] + [CH2]OC(=O)c1cccc(C(F)(F)F)c1	90.5
C-O	ethyl radical, [CH2]C + [O]C(=O)c1cccc(C(F)(F)F)c1	90.9
C-H	C[CH]OC(=O)c1cccc(C(F)(F)F)c1 + hydrogen atom, [H]	97.8
C-O	CC[O] + O=[C]c1cccc(C(F)(F)F)c1	101.5
C-H	[CH2]COC(=O)c1cccc(C(F)(F)F)c1 + hydrogen atom, [H]	103.2
C-C	CCO[C]=O + FC(F)(F)c1c[c]ccc1	107.5
C-C	CCOC(=O)c1c[c]ccc1 + F[C](F)F	110.3
C-H	CCOC(=O)c1c[c]cc(C(F)(F)F)c1 + hydrogen atom, [H]	113.6
C-H	CCOC(=O)c1cc[c]c(C(F)(F)F)c1 + hydrogen atom, [H]	114.3
C-H	CCOC(=O)c1[c]ccc(C(F)(F)F)c1 + hydrogen atom, [H]	114.3
C-H	CCOC(=O)c1[c]c(C(F)(F)F)ccc1 + hydrogen atom, [H]	115.2
C-F	CCOC(=O)c1cccc([C](F)F)c1 + fluorine atom, [F]	119.4

CCOC(=O)c1cccc(C)c1

bond	radicals formed	bond dissociation enthalpy (kcal/mol)
C-O	ethyl radical, [CH2]C + Cc1cccc(C([O])=O)c1	89.3
C-H	[CH2]c1cccc(C(=O)OCC)c1 + hydrogen atom, [H]	89.9
C-C	methyl radical, [CH3] + [CH2]OC(=O)c1cccc(C)c1	90.0
C-H	C[CH]OC(=O)c1cccc(C)c1 + hydrogen atom, [H]	97.6
C-O	CC[O] + Cc1cccc([C]=O)c1	100.4
C-H	[CH2]COC(=O)c1cccc(C)c1 + hydrogen atom, [H]	102.8
C-C	CCOC(=O)c1c[c]ccc1 + methyl radical, [CH3]	103.5
C-C	CCO[C]=O + Cc1c[c]ccc1	107.4
C-H	CCOC(=O)c1cc[c]c(C)c1 + hydrogen atom, [H]	112.6
C-H	CCOC(=O)c1c[c]cc(C)c1 + hydrogen atom, [H]	112.7
C-H	CCOC(=O)c1[c]c(C)ccc1 + hydrogen atom, [H]	113.5
C-H	CCOC(=O)c1[c]ccc(C)c1 + hydrogen atom, [H]	113.9

CCOC(=O)c1cccc(C2CC2)c1

bond	radicals formed	bond dissociation enthalpy (kcal/mol)
C-O	ethyl radical, [CH2]C + [O]C(=O)c1cccc(C2CC2)c1	89.2
C-C	methyl radical, [CH3] + [CH2]OC(=O)c1cccc(C2CC2)c1	89.8
C-H	C[CH]OC(=O)c1cccc(C2CC2)c1 + hydrogen atom, [H]	97.3
C-H	CCOC(=O)c1cccc([C]2CC2)c1 + hydrogen atom, [H]	98.0
C-O	CC[O] + O=[C]c1cccc(C2CC2)c1	100.3
C-H	[CH2]COC(=O)c1cccc(C2CC2)c1 + hydrogen atom, [H]	102.6
C-C	CCO[C]=O + [c]1cccc(C2CC2)c1	107.4
C-H	CCOC(=O)c1cccc(C2[CH]C2)c1 + hydrogen atom, [H]	108.5
C-H	CCOC(=O)c1cc[c]c(C2CC2)c1 + hydrogen atom, [H]	112.2
C-H	CCOC(=O)c1c[c]cc(C2CC2)c1 + hydrogen atom, [H]	112.5
C-C	CCOC(=O)c1c[c]ccc1 + [CH]1CC1	112.9
C-H	CCOC(=O)c1[c]c(C2CC2)ccc1 + hydrogen atom, [H]	113.1
C-H	CCOC(=O)c1[c]ccc(C2CC2)c1 + hydrogen atom, [H]	114.1

CCOC(=O)c1cccc(C=O)c1

bond	radicals formed	bond dissociation enthalpy (kcal/mol)
C-C	methyl radical, [CH3] + [CH2]OC(=O)c1cccc(C=O)c1	90.4
C-O	ethyl radical, [CH2]C + [O]C(=O)c1cccc(C=O)c1	90.5
C-H	CCOC(=O)c1cccc([C]=O)c1 + hydrogen atom, [H]	91.2
C-H	C[CH]OC(=O)c1cccc(C=O)c1 + hydrogen atom, [H]	97.8
C-C	CCOC(=O)c1c[c]ccc1 + formyl radical, [CH]=O	99.0
C-O	CC[O] + O=[C]c1cccc(C=O)c1	101.3
C-H	[CH2]COC(=O)c1cccc(C=O)c1 + hydrogen atom, [H]	103.0
C-C	CCO[C]=O + O=Cc1c[c]ccc1	107.3
C-H	CCOC(=O)c1c[c]cc(C=O)c1 + hydrogen atom, [H]	113.1
C-H	CCOC(=O)c1[c]ccc(C=O)c1 + hydrogen atom, [H]	113.9
C-H	CCOC(=O)c1cc[c]c(C=O)c1 + hydrogen atom, [H]	113.9
C-H	CCOC(=O)c1[c]c(C=O)ccc1 + hydrogen atom, [H]	114.4

CCOC(=O)c1cccc(CN)c1

bond	radicals formed	bond dissociation enthalpy (kcal/mol)
C-N	[CH2]c1cccc(C(=O)OCC)c1 + amino radical, [NH2]	73.6
C-H	CCOC(=O)c1cccc([CH]N)c1 + hydrogen atom, [H]	80.3
C-O	ethyl radical, [CH2]C + NCc1cccc(C([O])=O)c1	89.3
C-C	methyl radical, [CH3] + [CH2]OC(=O)c1cccc(CN)c1	90.0
C-C	CCOC(=O)c1c[c]ccc1 + [CH2]N	95.6
C-H	C[CH]OC(=O)c1cccc(CN)c1 + hydrogen atom, [H]	97.6
N-H	CCOC(=O)c1cccc(C[NH])c1 + hydrogen atom, [H]	100.0
C-O	CC[O] + NCc1cccc([C]=O)c1	100.4
C-H	[CH2]COC(=O)c1cccc(CN)c1 + hydrogen atom, [H]	102.8
C-C	CCO[C]=O + NCc1c[c]ccc1	107.6
C-H	CCOC(=O)c1c[c]cc(CN)c1 + hydrogen atom, [H]	112.6
C-H	CCOC(=O)c1cc[c]c(CN)c1 + hydrogen atom, [H]	112.8
C-H	CCOC(=O)c1[c]c(CN)ccc1 + hydrogen atom, [H]	113.6
C-H	CCOC(=O)c1[c]ccc(CN)c1 + hydrogen atom, [H]	113.8

CCOC(=O)c1cccc(N(C)C)c1

bond	radicals formed	bond dissociation enthalpy (kcal/mol)
C-N	CCOC(=O)c1cccc([N]C)c1 + methyl radical, [CH3]	70.6
C-O	ethyl radical, [CH2]C + CN(C)c1cccc(C([O])=O)c1	89.0
C-C	methyl radical, [CH3] + [CH2]OC(=O)c1cccc(N(C)C)c1	89.9
C-H	[CH2]N(C)c1cccc(C(=O)OCC)c1 + hydrogen atom, [H]	90.4
C-N	CCOC(=O)c1c[c]ccc1 + C[N]C	95.1
C-H	C[CH]OC(=O)c1cccc(N(C)C)c1 + hydrogen atom, [H]	97.4
C-O	CC[O] + CN(C)c1cccc([C]=O)c1	100.3
C-H	[CH2]COC(=O)c1cccc(N(C)C)c1 + hydrogen atom, [H]	102.9
C-C	CCO[C]=O + CN(C)c1c[c]ccc1	107.5
C-H	CCOC(=O)c1cc[c]c(N(C)C)c1 + hydrogen atom, [H]	111.3
C-H	CCOC(=O)c1[c]c(N(C)C)ccc1 + hydrogen atom, [H]	112.4
C-H	CCOC(=O)c1c[c]cc(N(C)C)c1 + hydrogen atom, [H]	112.4
C-H	CCOC(=O)c1[c]ccc(N(C)C)c1 + hydrogen atom, [H]	114.7

CCOC(=O)c1cccc(OC(C)=O)c1

bond	radicals formed	bond dissociation enthalpy (kcal/mol)
C-O	CCOC(=O)c1cccc([O])c1 + acetyl radical, C[C]=O	76.9
C-O	ethyl radical, [CH2]C + CC(=O)Oc1cccc(C([O])=O)c1	89.9
C-C	methyl radical, [CH3] + [CH2]OC(=O)c1cccc(OC(C)=O)c1	90.2
C-C	CCOC(=O)c1cccc(O[C]=O)c1 + methyl radical, [CH3]	93.5
C-H	C[CH]OC(=O)c1cccc(OC(C)=O)c1 + hydrogen atom, [H]	97.7
C-H	[CH2]C(=O)Oc1cccc(C(=O)OCC)c1 + hydrogen atom, [H]	98.6
C-O	CCOC(=O)c1c[c]ccc1 + CC([O])=O	99.9
C-O	CC[O] + CC(=O)Oc1cccc([C]=O)c1	100.9
C-H	[CH2]COC(=O)c1cccc(OC(C)=O)c1 + hydrogen atom, [H]	103.1
C-C	CCO[C]=O + CC(=O)Oc1c[c]ccc1	107.5
C-H	CCOC(=O)c1c[c]cc(OC(C)=O)c1 + hydrogen atom, [H]	113.2
C-H	CCOC(=O)c1cc[c]c(OC(C)=O)c1 + hydrogen atom, [H]	113.8
C-H	CCOC(=O)c1[c]ccc(OC(C)=O)c1 + hydrogen atom, [H]	114.4
C-H	CCOC(=O)c1[c]c(OC(C)=O)ccc1 + hydrogen atom, [H]	114.8

CCOC(=O)c1cccc(OC)c1

bond	radicals formed	bond dissociation enthalpy (kcal/mol)
C-O	CCOC(=O)c1cccc([O])c1 + methyl radical, [CH3]	66.5
C-O	ethyl radical, [CH2]C + COc1cccc(C([O])=O)c1	89.6
C-C	methyl radical, [CH3] + [CH2]OC(=O)c1cccc(OC)c1	90.1
C-H	C[CH]OC(=O)c1cccc(OC)c1 + hydrogen atom, [H]	97.6
C-H	[CH2]Oc1cccc(C(=O)OCC)c1 + hydrogen atom, [H]	98.1
C-O	CC[O] + COc1cccc([C]=O)c1	100.5
C-O	CCOC(=O)c1c[c]ccc1 + methoxy radical, C[O]	102.4
C-H	[CH2]COC(=O)c1cccc(OC)c1 + hydrogen atom, [H]	103.0
C-C	CCO[C]=O + COc1c[c]ccc1	107.6
C-H	CCOC(=O)c1c[c]cc(OC)c1 + hydrogen atom, [H]	112.8
C-H	CCOC(=O)c1cc[c]c(OC)c1 + hydrogen atom, [H]	113.3
C-H	CCOC(=O)c1[c]c(OC)ccc1 + hydrogen atom, [H]	113.9
C-H	CCOC(=O)c1[c]ccc(OC)c1 + hydrogen atom, [H]	114.6